A relaxed molecule: computed positions (pm); atoms in the order of the SMILES, hydrogens last

# CS(=O)(=O)c1cc(N)on1

Bonds of each atom but hydrogen, with their lengths:
C1: S2 175.8, H11 108.7, H12 108.6, H13 108.5
S2: C1 175.8, O3 143.0, O4 143.0, C5 176.6
O3: S2 143.0
O4: S2 143.0
C5: S2 176.6, C6 141.3, N10 130.6
C6: C5 141.3, C7 136.2, H14 107.3
C7: C6 136.2, N8 136.5, O9 134.1
N8: C7 136.5, H15 100.7, H16 100.5
O9: C7 134.1, N10 140.4
N10: C5 130.6, O9 140.4

16
CS(=O)(=O)c1cc(N)on1
C -259.7 -66.6 86.2
S -171.3 73.2 26.7
O -160.9 170.1 131.4
O -223.6 111.2 -100.9
C -9.2 8.8 -1.1
C 100.0 80.2 -55.3
C 198.6 -13.8 -54.9
N 327.7 -14.7 -99.2
O 153.5 -130.1 -5.6
N 18.3 -115.2 29.4
H -360.3 -29.9 105.0
H -213.4 -101.6 178.0
H -260.0 -143.8 9.9
H 103.1 182.1 -88.8
H 385.7 -85.5 -57.3
H 371.4 75.7 -103.3